Computed positions (Å), relaxed molecules. Atoms in no particular order

atom x y z
O1 1.542 3.964 -3.838
C2 -2.550 -1.695 0.801
H3 0.289 1.261 -1.484
C4 -2.415 -1.629 2.295
C5 -0.010 -1.631 1.364
C6 1.655 -0.066 0.516
H7 2.344 -0.460 1.254
H8 0.737 -1.981 2.072
H9 3.133 1.241 -0.197
H10 -0.389 -0.309 -0.217
C11 1.819 2.492 -2.133
H12 -3.269 -2.387 0.389
N13 0.994 3.108 -3.150
H14 2.822 2.887 -2.120
C15 2.109 0.907 -0.307
H16 -3.039 -2.270 2.897
H17 -2.180 -0.667 2.727
C18 -1.333 -2.277 1.456
C19 1.322 1.542 -1.335
C20 0.335 -0.656 0.509
H21 -2.445 -0.773 0.251
H22 -1.300 -3.356 1.523
O23 -0.171 2.755 -3.270

Bonds of each atom but hydrogen, with their lengths:
O1: N13 1.227
C2: C4 1.502, H12 1.080, C18 1.500, H21 1.079
C4: C2 1.502, H16 1.078, H17 1.080, C18 1.515
C5: H8 1.087, C18 1.475, C20 1.342
C6: H7 1.084, C15 1.353, C20 1.446
C11: N13 1.447, H14 1.078, C19 1.337
N13: O1 1.227, C11 1.447, O23 1.223
C15: C6 1.353, H9 1.083, C19 1.442
C18: C2 1.500, C4 1.515, C5 1.475, H22 1.082
C19: H3 1.081, C11 1.337, C15 1.442
C20: C5 1.342, C6 1.446, H10 1.082
O23: N13 1.223

Double bonds: C5=C20, C6=C15, C11=C19, N13=O23

SMILES: O=[N+]([O-])/C=C/C=C\C=C\C1CC1

Atoms in the order of the SMILES: O23, N13, O1, C11, C19, C15, C6, C20, C5, C18, C2, C4

atom x y z
H1 -0.766 -1.393 -1.549
C2 -1.291 2.539 1.299
H3 2.378 0.019 -1.224
H4 -0.808 0.973 -2.324
H5 0.068 -2.016 1.504
C6 0.702 -2.358 0.683
H7 -1.079 3.005 2.258
H8 0.528 1.389 -1.147
H9 1.626 -2.756 1.100
S10 -0.755 0.823 1.413
C11 -0.233 -0.672 -0.940
H12 0.169 -3.169 0.184
C13 0.973 -1.234 -0.272
H14 3.065 -1.224 -0.038
C15 -1.157 0.295 -0.230
C16 -0.310 0.752 -1.393
H17 -2.360 2.601 1.102
C18 2.204 -0.790 -0.527
H19 -2.214 0.160 -0.417
H20 -0.741 3.057 0.516

Bonds of each atom but hydrogen, with their lengths:
C2: H7 1.087, S10 1.801, H17 1.089, H20 1.088
C6: H5 1.092, H9 1.089, H12 1.091, C13 1.500
S10: C2 1.801, C15 1.772
C11: H1 1.084, C13 1.489, C15 1.514, C16 1.496
C13: C6 1.500, C11 1.489, C18 1.333
C15: S10 1.772, C11 1.514, C16 1.510, H19 1.082
C16: H4 1.079, H8 1.081, C11 1.496, C15 1.510
C18: H3 1.082, C13 1.333, H14 1.081

Double bond: C13=C18

SMILES: C=C(C)[C@@H]1C[C@@H]1SC

Atoms in the order of the SMILES: C18, C13, C6, C11, C16, C15, S10, C2

atom x y z
H1 0.760 -1.662 -0.881
H2 -1.405 0.449 -0.372
C3 0.151 -0.807 -1.152
Br4 -0.843 -1.342 -2.742
C5 -0.807 -0.406 -0.058
C6 -0.058 -0.059 1.214
O7 2.154 -0.078 -2.166
H8 -1.763 0.014 2.508
C9 1.042 0.345 -1.554
C10 -0.862 0.591 2.304
O11 0.781 1.502 -1.356
O12 1.124 -0.299 1.325
H13 -1.498 -1.223 0.158
H14 -0.262 0.685 3.204
H15 2.660 0.711 -2.400
H16 -1.177 1.580 1.967

Bonds of each atom but hydrogen, with their lengths:
C3: H1 1.084, Br4 1.950, C5 1.508, C9 1.511
Br4: C3 1.950
C5: H2 1.090, C3 1.508, C6 1.516, H13 1.092
C6: C5 1.516, C10 1.502, O12 1.211
O7: C9 1.338, H15 0.966
C9: C3 1.511, O7 1.338, O11 1.202
C10: C6 1.502, H8 1.089, H14 1.086, H16 1.091
O11: C9 1.202
O12: C6 1.211

Double bonds: C6=O12, C9=O11

SMILES: CC(=O)C[C@@H](Br)C(=O)O

Atoms in the order of the SMILES: C10, C6, O12, C5, C3, Br4, C9, O11, O7

atom x y z
H1 -0.159 -2.779 -5.909
C2 -0.922 -2.019 -5.776
C3 -1.749 -0.519 -4.205
C4 1.088 1.057 4.058
H5 -1.640 0.302 -4.924
H6 -2.758 -0.933 -4.320
F7 2.553 1.188 5.896
H8 2.780 -0.256 3.983
H9 -0.031 -1.150 -2.404
C10 0.333 -0.254 0.078
C11 1.327 1.500 5.469
H12 -1.343 0.928 -0.495
C13 -0.017 1.561 3.371
H14 -1.907 -2.467 -5.930
C15 1.925 0.133 3.451
H16 1.022 -1.016 -0.275
H17 -1.138 1.537 1.559
C18 -0.278 1.141 2.079
F19 1.181 2.824 5.604
N20 -1.656 0.040 -2.892
C21 0.559 0.213 1.445
O22 -0.789 -1.516 -4.466
H23 2.312 -1.000 1.675
C24 1.657 -0.283 2.152
H25 -0.665 2.281 3.850
F26 0.459 0.930 6.319
C27 -0.742 -0.381 -2.108
C28 -0.623 0.166 -0.767
H29 -0.776 -1.229 -6.519

Bonds of each atom but hydrogen, with their lengths:
C2: H1 1.085, H14 1.093, O22 1.410, H29 1.094
C3: H5 1.097, H6 1.097, N20 1.430, O22 1.408
C4: C11 1.498, C13 1.395, C15 1.387
F7: C11 1.335
C10: H16 1.086, C21 1.462, C28 1.343
C11: C4 1.498, F7 1.335, F19 1.339, F26 1.342
C13: C4 1.395, C18 1.383, H25 1.081
C15: C4 1.387, H8 1.080, C24 1.390
C18: C13 1.383, H17 1.080, C21 1.401
F19: C11 1.339
N20: C3 1.430, C27 1.276
C21: C10 1.462, C18 1.401, C24 1.397
O22: C2 1.410, C3 1.408
C24: C15 1.390, C21 1.397, H23 1.082
F26: C11 1.342
C27: H9 1.088, N20 1.276, C28 1.453
C28: C10 1.343, H12 1.083, C27 1.453

Double bonds: C10=C28, N20=C27
Aromatic bonds: C4:C13, C4:C15, C13:C18, C15:C24, C18:C21, C21:C24

SMILES: COC/N=C/C=C/c1ccc(C(F)(F)F)cc1

Atoms in the order of the SMILES: C2, O22, C3, N20, C27, C28, C10, C21, C18, C13, C4, C11, F7, F19, F26, C15, C24